## Bond dissociation enthalpies, computed (isolated molecules, 298.15 K, from a machine-learned potential, ±0.02 eV)

### O=CC(CF)c1ccc(Cl)cc1

| bond | radicals formed | bond dissociation enthalpy (eV) |
| --- | --- | --- |
| C-C | formyl radical, [CH]=O + FC[CH]c1ccc(Cl)cc1 | 3.064 |
| C-C | O=C[CH]c1ccc(Cl)cc1 + [CH2]F | 3.143 |
| C-F | [CH2]C(C=O)c1ccc(Cl)cc1 + fluorine atom, [F] | 4.855 |
| C-C | O=C[CH]CF + Clc1cc[c]cc1 | 4.087 |
| C-Cl | O=CC(CF)c1cc[c]cc1 + chlorine atom, [Cl] | 4.202 |
| C-H | O=[C]C(CF)c1ccc(Cl)cc1 + hydrogen atom, [H] | 3.926 |
| C-H | O=C[C](CF)c1ccc(Cl)cc1 + hydrogen atom, [H] | 3.611 |
| C-H | O=CC([CH]F)c1ccc(Cl)cc1 + hydrogen atom, [H] | 4.352 |
| C-H | O=CC(CF)c1[c]cc(Cl)cc1 + hydrogen atom, [H] | 4.900 |
| C-H | O=CC(CF)c1c[c]c(Cl)cc1 + hydrogen atom, [H] | 4.972 |

### O=CC(CO)c1ccncc1

| bond | radicals formed | bond dissociation enthalpy (eV) |
| --- | --- | --- |
| C-C | formyl radical, [CH]=O + OC[CH]c1ccncc1 | 3.194 |
| C-C | O=C[CH]c1ccncc1 + [CH2]O | 3.131 |
| C-O | [CH2]C(C=O)c1ccncc1 + hydroxyl radical, [OH] | 4.175 |
| C-C | O=C[CH]CO + [c]1ccncc1 | 4.061 |
| C-H | O=[C]C(CO)c1ccncc1 + hydrogen atom, [H] | 3.935 |
| C-H | O=C[C](CO)c1ccncc1 + hydrogen atom, [H] | 3.704 |
| C-H | O=CC([CH]O)c1ccncc1 + hydrogen atom, [H] | 4.131 |
| O-H | [O]CC(C=O)c1ccncc1 + hydrogen atom, [H] | 4.677 |
| C-H | O=CC(CO)c1[c]cncc1 + hydrogen atom, [H] | 4.920 |
| C-H | O=CC(CO)c1c[c]ncc1 + hydrogen atom, [H] | 4.661 |

### O=CC(COC(F)(F)F)c1ccncc1

| bond | radicals formed | bond dissociation enthalpy (eV) |
| --- | --- | --- |
| C-C | formyl radical, [CH]=O + FC(F)(F)OC[CH]c1ccncc1 | 3.108 |
| C-C | O=C[CH]c1ccncc1 + [CH2]OC(F)(F)F | 3.189 |
| C-O | [CH2]C(C=O)c1ccncc1 + [O]C(F)(F)F | 4.259 |
| C-O | [O]CC(C=O)c1ccncc1 + F[C](F)F | 4.549 |
| C-F | O=CC(CO[C](F)F)c1ccncc1 + fluorine atom, [F] | 5.564 |
| C-C | O=C[CH]COC(F)(F)F + [c]1ccncc1 | 4.046 |
| C-H | O=[C]C(COC(F)(F)F)c1ccncc1 + hydrogen atom, [H] | 3.942 |
| C-H | O=C[C](COC(F)(F)F)c1ccncc1 + hydrogen atom, [H] | 3.692 |
| C-H | O=CC([CH]OC(F)(F)F)c1ccncc1 + hydrogen atom, [H] | 4.314 |
| C-H | O=CC(COC(F)(F)F)c1[c]cncc1 + hydrogen atom, [H] | 4.916 |
| C-H | O=CC(COC(F)(F)F)c1c[c]ncc1 + hydrogen atom, [H] | 4.673 |

### O=CC(Cc1ccc(F)cc1)C(=O)O

| bond | radicals formed | bond dissociation enthalpy (eV) |
| --- | --- | --- |
| C-C | formyl radical, [CH]=O + O=C(O)[CH]Cc1ccc(F)cc1 | 3.243 |
| C-C | O=C[CH]C(=O)O + [CH2]c1ccc(F)cc1 | 2.969 |
| C-C | [CH2]C(C=O)C(=O)O + Fc1cc[c]cc1 | 4.545 |
| C-F | O=CC(Cc1cc[c]cc1)C(=O)O + fluorine atom, [F] | 5.492 |
| C-C | O=C[CH]Cc1ccc(F)cc1 + O=[C]O | 3.497 |
| C-O | O=[C]C(C=O)Cc1ccc(F)cc1 + hydroxyl radical, [OH] | 4.752 |
| C-H | O=[C]C(Cc1ccc(F)cc1)C(=O)O + hydrogen atom, [H] | 3.898 |
| C-H | O=C[C](Cc1ccc(F)cc1)C(=O)O + hydrogen atom, [H] | 3.724 |
| C-H | O=CC([CH]c1ccc(F)cc1)C(=O)O + hydrogen atom, [H] | 3.915 |
| C-H | O=CC(Cc1[c]cc(F)cc1)C(=O)O + hydrogen atom, [H] | 4.883 |
| C-H | O=CC(Cc1c[c]c(F)cc1)C(=O)O + hydrogen atom, [H] | 4.993 |
| O-H | [O]C(=O)C(C=O)Cc1ccc(F)cc1 + hydrogen atom, [H] | 4.807 |